Calculated electron affinities of radicals (isolated molecules, 298.15 K, from a machine-learned potential, ±0.5 kcal/mol):

radical: anion, electron affinity (kcal/mol)
CCC=Cc1cccc(C[O])c1: CCC=Cc1cccc(C[O-])c1, 50.2
CCC=Cc1cccc([O])c1: CCC=Cc1cccc([O-])c1, 53.5
CCC=Cc1cccc([S])c1: CCC=Cc1cccc([S-])c1, 55.4
CCCC=Cc1cccc(C([O])=O)c1: CCCC=Cc1cccc(C(=O)[O-])c1, 83.7